# Molecules in contact (computed, isolated molecules, best geometry found, against the relaxed molecules far apart, ±0.1 kcal/mol)

{"pair": "C=C(C)C(C)=S with hydrogen fluoride (F)", "binding_energy_kcal_per_mol": 7.6, "closest_contact": "S···H 2.18 Å"}
{"pair": "COC[S@@](C)=O with methylamine (CN)", "binding_energy_kcal_per_mol": 6.5, "closest_contact": "O···H 2.14 Å"}
{"pair": "O[C@@H](Cl)[C@@H]1CO1 with hydrogen cyanide (C#N)", "binding_energy_kcal_per_mol": 4.4, "closest_contact": "O···H 2.73 Å"}
{"pair": "NCC[N+](=O)[O-] with trimethylamine (CN(C)C)", "binding_energy_kcal_per_mol": 7.4, "closest_contact": "H···N 2.09 Å"}